Bond strengths (computed, isolated molecules, 298.15 K, ±2 kJ/mol):

CC(CC(=O)O)C(N)=O

bond	radicals formed	bond dissociation enthalpy (kJ/mol)
N-H	CC(CC(=O)O)C([NH])=O + [H]	472
O-H	CC(CC([O])=O)C(N)=O + [H]	464
C-O	CC(C[C]=O)C(N)=O + [OH]	462
C-H	[CH2]C(CC(=O)O)C(N)=O + [H]	429
C-N	CC([C]=O)CC(=O)O + [NH2]	420
C-C	[CH2]C(C)C(N)=O + O=[C]O	399
C-H	CC([CH]C(=O)O)C(N)=O + [H]	390
C-H	C[C](CC(=O)O)C(N)=O + [H]	384
C-C	C[CH]CC(=O)O + N[C]=O	366
C-C	[CH3] + NC(=O)[CH]CC(=O)O	352
C-C	C[CH]C(N)=O + [CH2]C(=O)O	338

O=S(=O)(Nc1ccccn1)c1nnc(C(F)F)s1

bond	radicals formed	bond dissociation enthalpy (kJ/mol)
C-H	O=S(=O)(Nc1cc[c]cn1)c1nnc(C(F)F)s1 + [H]	480
C-H	O=S(=O)(Nc1[c]cccn1)c1nnc(C(F)F)s1 + [H]	478
C-H	O=S(=O)(Nc1c[c]ccn1)c1nnc(C(F)F)s1 + [H]	472
C-H	O=S(=O)(Nc1ccc[c]n1)c1nnc(C(F)F)s1 + [H]	455
C-N	[NH]S(=O)(=O)c1nnc(C(F)F)s1 + [c]1ccccn1	445
C-F	O=S(=O)(Nc1ccccn1)c1nnc([CH]F)s1 + [F]	444
C-C	O=S(=O)(Nc1ccccn1)c1nn[c]s1 + F[CH]F	440
N-H	O=S(=O)([N]c1ccccn1)c1nnc(C(F)F)s1 + [H]	411
C-H	O=S(=O)(Nc1ccccn1)c1nnc([C](F)F)s1 + [H]	400
C-S	O=[S](=O)Nc1ccccn1 + FC(F)c1nn[c]s1	335
N-S	O=[S](=O)c1nnc(C(F)F)s1 + [NH]c1ccccn1	285

CC(=O)OC(C[N+](=O)[O-])N(C)C

bond	radicals formed	bond dissociation enthalpy (kJ/mol)
C-O	C[C]=O + CN(C)C([O])C[N+](=O)[O-]	421
C-H	CC(=O)OC([CH][N+](=O)[O-])N(C)C + [H]	413
C-H	[CH2]C(=O)OC(C[N+](=O)[O-])N(C)C + [H]	412
C-H	CC(=O)O[C](C[N+](=O)[O-])N(C)C + [H]	393
C-H	[CH2]N(C)C(C[N+](=O)[O-])OC(C)=O + [H]	393
C-C	[CH3] + CN(C)C(C[N+](=O)[O-])O[C]=O	392
C-C	CC(=O)O[CH]N(C)C + [CH2][N+](=O)[O-]	359
C-O	CC([O])=O + CN(C)[CH]C[N+](=O)[O-]	342
C-N	CC(=O)O[CH]C[N+](=O)[O-] + C[N]C	342
C-N	C[N]C(C[N+](=O)[O-])OC(C)=O + [CH3]	337
C-N	[CH2]C(OC(C)=O)N(C)C + O=[N+][O-]	254

C=CC1CC1C(=C)C

bond	radicals formed	bond dissociation enthalpy (kJ/mol)
C-H	[CH]=C(C)C1CC1C=C + [H]	470
C-H	[CH]=CC1CC1C(=C)C + [H]	466
C-C	[CH]=C + C=C(C)C1[CH]C1	464
C-H	C=CC1[CH]C1C(=C)C + [H]	453
C-C	C=CC1[CH]C1 + C=[C]C	450
C-H	C=[C]C1CC1C(=C)C + [H]	448
C-C	C=[C]C1CC1C=C + [CH3]	414
C-H	C=CC1C[C]1C(=C)C + [H]	402
C-H	C=C[C]1CC1C(=C)C + [H]	400
C-H	[CH2]C(=C)C1CC1C=C + [H]	374

O=C(O)COCc1ccccc1

bond	radicals formed	bond dissociation enthalpy (kJ/mol)
C-H	O=C(O)COCc1cc[c]cc1 + [H]	472
C-H	O=C(O)COCc1[c]cccc1 + [H]	472
C-H	O=C(O)COCc1c[c]ccc1 + [H]	471
O-H	[O]C(=O)COCc1ccccc1 + [H]	462
C-O	O=[C]COCc1ccccc1 + [OH]	453
C-C	[CH2]OCC(=O)O + [c]1ccccc1	421
C-H	O=C(O)[CH]OCc1ccccc1 + [H]	369
C-C	O=[C]O + [CH2]OCc1ccccc1	367
C-H	O=C(O)CO[CH]c1ccccc1 + [H]	359
C-O	[CH2]C(=O)O + [O]Cc1ccccc1	334
C-O	[O]CC(=O)O + [CH2]c1ccccc1	311

NC(=O)N1CCC(C=O)C1

bond	radicals formed	bond dissociation enthalpy (kJ/mol)
N-H	[NH]C(=O)N1CCC(C=O)C1 + [H]	453
C-H	NC(=O)N1C[CH]C(C=O)C1 + [H]	415
C-N	[NH2] + O=[C]N1CCC(C=O)C1	407
C-H	NC(=O)N1[CH]CC(C=O)C1 + [H]	385
C-H	NC(=O)N1[CH]C(C=O)CC1 + [H]	382
C-H	NC(=O)N1CCC([C]=O)C1 + [H]	377
C-N	N[C]=O + O=CC1CC[N]C1	373
C-H	NC(=O)N1CC[C](C=O)C1 + [H]	371
C-C	NC(=O)N1C[CH]CC1 + [CH]=O	344

CC(=O)OC(C#N)C[SiH3]

bond	radicals formed	bond dissociation enthalpy (kJ/mol)
C-C	CC(=O)O[CH]C[SiH3] + [C]#N	471
C-O	C[C]=O + N#CC([O])C[SiH3]	422
C-H	CC(=O)OC(C#N)[CH][SiH3] + [H]	415
C-H	[CH2]C(=O)OC(C#N)C[SiH3] + [H]	413
C-C	[CH3] + N#CC(C[SiH3])O[C]=O	402
Si-H	CC(=O)OC(C#N)C[SiH2] + [H]	388
C-H	CC(=O)O[C](C#N)C[SiH3] + [H]	377
C-Si	[CH2]C(C#N)OC(C)=O + [SiH3]	366
C-C	CC(=O)O[CH]C#N + [CH2][SiH3]	330
C-O	CC([O])=O + N#C[CH]C[SiH3]	315

CC(C)(C)c1cccnc1S

bond	radicals formed	bond dissociation enthalpy (kJ/mol)
C-H	CC(C)(C)c1c[c]cnc1S + [H]	475
C-H	CC(C)(C)c1[c]ccnc1S + [H]	460
C-H	CC(C)(C)c1cc[c]nc1S + [H]	452
C-H	[CH2]C(C)(C)c1cccnc1S + [H]	418
C-C	C[C](C)C + Sc1[c]cccn1	403
S-H	CC(C)(C)c1cccnc1[S] + [H]	365
C-S	CC(C)(C)c1[c]nccc1 + [SH]	335
C-C	[CH3] + C[C](C)c1cccnc1S	318